Relaxed molecules: computed positions (Å); atoms in the order of the SMILES, hydrogens last

## COc1ccc(C(C)(C)C)[nH]1

Bonds of each atom but hydrogen, with their lengths:
C1: O2 1.416, H12 1.084, H13 1.092, H14 1.090
O2: C1 1.416, C3 1.351
C3: O2 1.351, C4 1.369, N11 1.363
C4: C3 1.369, C5 1.434, H15 1.076
C5: C4 1.434, C6 1.370, H16 1.076
C6: C5 1.370, C7 1.502, N11 1.384
C7: C6 1.502, C8 1.532, C9 1.533, C10 1.525
C8: C7 1.532, H17 1.090, H18 1.091, H19 1.092
C9: C7 1.533, H20 1.089, H21 1.090, H22 1.091
C10: C7 1.525, H23 1.090, H24 1.089, H25 1.089
N11: C3 1.363, C6 1.384, H26 1.002

Angles: C1–O2–C3 113°, O2–C3–C4 134°, O2–C3–N11 117°, C4–C3–N11 109°, C3–C4–C5 106°, C4–C5–C6 109°, C5–C6–C7 132°, C5–C6–N11 107°, C7–C6–N11 121°, C6–C7–C8 110°, C6–C7–C9 110°, C6–C7–C10 109°, C8–C7–C9 109°, C8–C7–C10 109°, C9–C7–C10 109°, C3–N11–C6 110°

{"atoms": ["C", "O", "C", "C", "C", "C", "C", "C", "C", "C", "N", "H", "H", "H", "H", "H", "H", "H", "H", "H", "H", "H", "H", "H", "H", "H"],
 "positions": [[2.785, -0.009, -3.276], [1.851, 0.732, -2.512], [1.28, 0.011, -1.523], [1.408, -1.286, -1.104], [0.517, -1.428, 0.01], [-0.11, -0.229, 0.224], [-1.127, 0.21, 1.238], [-0.569, 1.363, 2.078], [-2.407, 0.674, 0.533], [-1.461, -0.96, 2.158], [0.373, 0.649, -0.731], [3.169, 0.667, -4.032], [2.299, -0.862, -3.754], [3.6, -0.366, -2.646], [2.048, -2.04, -1.527], [0.364, -2.325, 0.584], [0.338, 1.056, 2.598], [-1.304, 1.682, 2.818], [-0.325, 2.228, 1.458], [-2.828, -0.132, -0.066], [-2.214, 1.52, -0.127], [-3.15, 0.988, 1.268], [-2.196, -0.648, 2.9], [-1.879, -1.793, 1.594], [-0.573, -1.31, 2.683], [0.114, 1.61, -0.846]]}

## C=C(C)C(=S)CNC(C)=O

Bonds of each atom but hydrogen, with their lengths:
C1: C2 1.345, H11 1.079, H12 1.081
C2: C1 1.345, C3 1.499, C4 1.474
C3: C2 1.499, H13 1.089, H14 1.090, H15 1.089
C4: C2 1.474, S5 1.634, C6 1.509
S5: C4 1.634
C6: C4 1.509, N7 1.434, H16 1.095, H17 1.092
N7: C6 1.434, C8 1.355, H18 1.007
C8: N7 1.355, C9 1.508, O10 1.220
C9: C8 1.508, H19 1.087, H20 1.087, H21 1.087
O10: C8 1.220

Angles: C1–C2–C3 121°, C1–C2–C4 121°, C3–C2–C4 119°, C2–C4–S5 121°, C2–C4–C6 117°, S5–C4–C6 122°, C4–C6–N7 113°, C6–N7–C8 120°, N7–C8–C9 116°, N7–C8–O10 122°, C9–C8–O10 122°

{"atoms": ["C", "C", "C", "C", "S", "C", "N", "C", "C", "O", "H", "H", "H", "H", "H", "H", "H", "H", "H", "H", "H"],
 "positions": [[0.72, 2.661, 0.405], [0.778, 1.976, -0.751], [1.243, 2.636, -2.014], [0.39, 0.555, -0.801], [0.477, -0.295, -2.194], [-0.088, -0.069, 0.487], [-0.458, -1.447, 0.345], [-0.995, -2.121, 1.391], [-1.376, -3.555, 1.122], [-1.159, -1.594, 2.479], [0.394, 2.219, 1.334], [1.009, 3.702, 0.435], [1.481, 3.681, -1.823], [0.477, 2.581, -2.787], [2.126, 2.138, -2.411], [0.701, 0.031, 1.239], [-0.939, 0.502, 0.865], [-0.339, -1.873, -0.56], [-1.116, -3.882, 0.118], [-2.448, -3.659, 1.268], [-0.877, -4.188, 1.851]]}